Reaction thermochemistry (calculated, gas phase, 298.15 K, ±0.02 to 0.05 eV)

reaction: type; heat of reaction (eV); ΔG (eV)
SC1CCNC1 + chlorine, ClCl ⇌ SC1CCNC1Cl + hydrogen chloride, Cl: chlorination of a saturated carbon; -1.617; -1.600
SC1CCNC1 + chlorine, ClCl ⇌ SC1(Cl)CCNC1 + hydrogen chloride, Cl: chlorination of a saturated carbon; -1.330; -1.305
SN1CCC(c2ccccc2)C1 + nitric acid, O[N+](=O)[O-] ⇌ O=[N+]([O-])c1cccc(C2CCN(S)C2)c1 + water, O: nitration of the aromatic ring with nitric acid; -1.355; -1.278
SN1CCC(c2ccccc2)C1 + nitric acid, O[N+](=O)[O-] ⇌ O=[N+]([O-])c1ccc(C2CCN(S)C2)cc1 + water, O: nitration of the aromatic ring with nitric acid; -1.333; -1.269
SN1CCC(c2ccccc2)C1 + chlorine, ClCl ⇌ SN1CCC(c2ccccc2Cl)C1 + hydrogen chloride, Cl: chlorination of the aromatic ring; -1.285; -1.249
SN1CCC(c2ccccc2)C1 + chlorine, ClCl ⇌ SN1CCC(c2cccc(Cl)c2)C1 + hydrogen chloride, Cl: chlorination of the aromatic ring; -1.284; -1.257
SN1CCC(c2ccccc2)C1 + chlorine, ClCl ⇌ SN1CC(Cl)C(c2ccccc2)C1 + hydrogen chloride, Cl: chlorination of a saturated carbon; -1.311; -1.281
SN1CCC(c2ccccc2)C1 + chlorine, ClCl ⇌ SN1CCC(Cl)(c2ccccc2)C1 + hydrogen chloride, Cl: chlorination of a saturated carbon; -1.286; -1.246
SN1CCCC1 + chlorine, ClCl ⇌ SN1CCCC1Cl + hydrogen chloride, Cl: chlorination of a saturated carbon; -1.556; -1.526
SN1CCCC1 + chlorine, ClCl ⇌ SN1CCC(Cl)C1 + hydrogen chloride, Cl: chlorination of a saturated carbon; -1.295; -1.267
c1ccc(C2CCN(c3ccccc3)C2)cc1 + chlorine, ClCl ⇌ Clc1ccccc1N1CCC(c2ccccc2)C1 + hydrogen chloride, Cl: chlorination of the aromatic ring; -1.110; -1.074
c1ccc(C2CCN(c3ccccc3)C2)cc1 + chlorine, ClCl ⇌ ClC1CN(c2ccccc2)CC1c1ccccc1 + hydrogen chloride, Cl: chlorination of a saturated carbon; -1.327; -1.296
c1ccc(C2CCN(c3ccccc3)C2)cc1 + chlorine, ClCl ⇌ Clc1ccc(C2CCN(c3ccccc3)C2)cc1 + hydrogen chloride, Cl: chlorination of the aromatic ring; -1.278; -1.252
c1ccc(C2CCN(c3ccccc3)C2)cc1 + nitric acid, O[N+](=O)[O-] ⇌ O=[N+]([O-])c1cccc(C2CCN(c3ccccc3)C2)c1 + water, O: nitration of the aromatic ring with nitric acid; -1.338; -1.261
c1ccc(C2CCN(c3ccccc3)C2)cc1 + chlorine, ClCl ⇌ ClC1C(c2ccccc2)CCN1c1ccccc1 + hydrogen chloride, Cl: chlorination of a saturated carbon; -1.540; -1.509
c1ccc(C2CCN(c3ccccc3)C2)cc1 + nitric acid, O[N+](=O)[O-] ⇌ O=[N+]([O-])c1ccccc1N1CCC(c2ccccc2)C1 + water, O: nitration of the aromatic ring with nitric acid; -1.149; -1.048